Calculated positions (nm), molecules relaxed and distorted. Atoms in the order of the SMILES, hydrogens last

## CC[C@H]1C=C(N)C1

Relaxed:
atom	x (nm)	y (nm)	z (nm)
C1	0.1855	-0.0790	-0.1599
C2	0.1349	0.0312	-0.0681
C3	-0.0165	0.0331	-0.0588
C4	-0.0830	-0.0825	0.0139
C5	-0.1339	-0.0029	0.1098
N6	-0.2189	-0.0183	0.2177
C7	-0.0769	0.1243	0.0530
H8	0.1465	-0.0663	-0.2610
H9	0.2942	-0.0796	-0.1657
H10	0.1534	-0.1768	-0.1240
H11	0.1756	0.0172	0.0324
H12	0.1701	0.1283	-0.1037
H13	-0.0595	0.0545	-0.1571
H14	-0.0893	-0.1885	-0.0063
H15	-0.2276	-0.1128	0.2513
H16	-0.2025	0.0467	0.2928
H17	-0.0020	0.1742	0.1148
H18	-0.1504	0.1972	0.0189

571.4 kJ/mol higher:
atom	x (nm)	y (nm)	z (nm)
C1	0.1916	-0.0674	-0.1508
C2	0.1505	0.0399	-0.0660
C3	-0.0136	0.0394	-0.0688
C4	-0.0710	-0.0785	0.0024
C5	-0.1277	0.0003	0.1248
N6	-0.2153	-0.0165	0.2158
C7	-0.0965	0.1170	0.0639
H8	0.1485	-0.0741	-0.2638
H9	0.2806	-0.0726	-0.1466
H10	0.1455	-0.1651	-0.1256
H11	0.1554	0.0282	0.0521
H12	0.1830	0.1297	-0.1190
H13	-0.0579	0.0602	-0.1613
H14	-0.0949	-0.1950	-0.0098
H15	-0.2417	-0.1111	0.2395
H16	-0.1867	0.0367	0.2805
H17	0.0011	0.1763	0.1147
H18	-0.1528	0.1873	0.0081

## N#C/C=C/[C@H](O)[C@H]1CO1

Relaxed:
atom	x (nm)	y (nm)	z (nm)
N1	-0.0491	-0.1089	0.4216
C2	-0.0497	-0.1078	0.3058
C3	-0.0496	-0.1079	0.1628
C4	-0.0781	0.0024	0.0931
C5	-0.0776	0.0066	-0.0562
O6	-0.0468	-0.1205	-0.1074
C7	0.0219	0.1101	-0.1052
C8	0.1614	0.0748	-0.1280
O9	0.0687	0.0867	-0.2378
H10	-0.0260	-0.2005	0.1126
H11	-0.1027	0.0946	0.1443
H12	-0.1772	0.0380	-0.0901
H13	-0.0222	-0.1070	-0.1997
H14	-0.0035	0.2133	-0.0837
H15	0.1938	-0.0262	-0.1073
H16	0.2368	0.1522	-0.1247

707.1 kJ/mol higher:
atom	x (nm)	y (nm)	z (nm)
N1	-0.0645	-0.1102	0.4223
C2	-0.0439	-0.1106	0.2980
C3	-0.0256	-0.1168	0.1499
C4	-0.0624	-0.0097	0.0962
C5	-0.0796	0.0031	-0.0698
O6	-0.0336	-0.1110	-0.0958
C7	0.0235	0.1185	-0.0922
C8	0.1548	0.0722	-0.1330
O9	0.0465	0.0941	-0.2530
H10	-0.0128	-0.1964	0.1299
H11	-0.0986	0.0810	0.1626
H12	-0.1871	0.0386	-0.0951
H13	-0.0268	-0.1064	-0.2107
H14	0.0041	0.2074	-0.0871
H15	0.1972	-0.0504	-0.1081
H16	0.2306	0.1492	-0.1245